Reaction thermochemistry (calculated, gas phase, 298.15 K, ±0.7 kcal/mol):

| reaction | type | reaction enthalpy (kcal/mol) |
| --- | --- | --- |
| COc1cc(N)ccc1Cl + ClCl -> COc1cc(N)c(Cl)cc1Cl + Cl | chlorination of the aromatic ring | -29.6 |